Reaction thermochemistry, calculated (isolated molecules, 298.15 K, from a machine-learned potential, ±3 kJ/mol)

reaction: reaction enthalpy (kJ/mol) | ΔG (kJ/mol)
- CC(C)(C)N1CCOC(S)C1 + chlorine (ClCl) ⇌ CC(C)(C)N1CC(S)OCC1Cl + hydrogen chloride (Cl): -145 | -142
- CC(C)(C)N1CCOC(S)C1 + chlorine (ClCl) ⇌ CC(C)(C)N1CC(S)OC(Cl)C1 + hydrogen chloride (Cl): -134 | -130
- CC(C)(C)N1CCOC(S)C1 + methane (C) ⇌ ethane (CC) + CC(C)N1CCOC(S)C1: 11 | 7
- CC(C)(C)N1CCOC([N+](=O)[O-])C1 + chlorine (ClCl) ⇌ CC(C)(CCl)N1CCOC([N+](=O)[O-])C1 + hydrogen chloride (Cl): -114 | -111
- CC(C)(C)N1CCOC([N+](=O)[O-])C1 + 3 hydrogen ([H][H]) ⇌ CC(C)(C)N1CCOC(N)C1 + 2 water (O): -467 | -453
- CC(C)(C)N1CCOC([N+](=O)[O-])C1 + chlorine (ClCl) ⇌ CC(C)(C)N1CCOC([N+](=O)[O-])C1Cl + hydrogen chloride (Cl): -136 | -130
- CC(C)(C)N1CCOC([N+](=O)[O-])C1 + methane (C) ⇌ ethane (CC) + CC(C)N1CCOC([N+](=O)[O-])C1: 3 | -2
- CC(C)(C)N1CCOC(c2ccccc2)C1 + chlorine (ClCl) ⇌ CC(C)(CCl)N1CCOC(c2ccccc2)C1 + hydrogen chloride (Cl): -117 | -113
- CC(C)(C)N1CCOC(c2ccccc2)C1 + methane (C) ⇌ ethane (CC) + CC(C)N1CCOC(c2ccccc2)C1: 16 | 10
- CC(C)(C)N1CCOC(c2ccccc2)C1 + chlorine (ClCl) ⇌ CC(C)(C)N1CC(Cl)OC(c2ccccc2)C1 + hydrogen chloride (Cl): -132 | -129
- CC(C)(C)N1CCOC(c2ccccc2)C1 + chlorine (ClCl) ⇌ CC(C)(C)N1CCOC(c2ccccc2Cl)C1 + hydrogen chloride (Cl): -125 | -121
- CC(C)(C)N1CCOCC1 + chlorine (ClCl) ⇌ CC(C)(C)N1CCOCC1Cl + hydrogen chloride (Cl): -146 | -142
- CC(C)(C)N1CCOCC1 + chlorine (ClCl) ⇌ CC(C)(CCl)N1CCOCC1 + hydrogen chloride (Cl): -116 | -113
- CC(C)(C)N1CCOCC1 + methane (C) ⇌ ethane (CC) + CC(C)N1CCOCC1: 16 | 10